## Calculated conformers (isolated molecules, atoms numbered as in the SMILES, hydrogens last, ±0.1 kcal/mol)

### CO[C@@H](CO)CC(C)(C)C

conformer: shape, ΔE (kcal/mol)
- 1: C1-O2-C3-C4 159°; O2-C3-C4-O5 -60°; C3-C4-O5-H17 51°; O2-C3-C6-C7 140°; C3-C6-C7-C8 175°, 0.00
- 2: C1-O2-C3-C4 160°; O2-C3-C4-O5 58°; C3-C4-O5-H17 -51°; O2-C3-C6-C7 143°; C3-C6-C7-C8 175°, 1.07
- 3: C1-O2-C3-C4 111°; O2-C3-C4-O5 -53°; C3-C4-O5-H17 60°; O2-C3-C6-C7 72°; C3-C6-C7-C8 172°, 1.45
- 4: C1-O2-C3-C4 154°; O2-C3-C4-O5 64°; C3-C4-O5-H17 -54°; O2-C3-C6-C7 175°; C3-C6-C7-C8 -41°, 2.42
- 5: C1-O2-C3-C4 92°; O2-C3-C4-O5 -65°; C3-C4-O5-H17 172°; O2-C3-C6-C7 86°; C3-C6-C7-C8 -53°, 2.51

### C[C@@H]1CC[C@@H]([C@H]2CO2)C1

- 1: C4-C5-C6-C7 -21°, 0.00
- 2: C4-C5-C6-C7 93°, 0.10
- 3: C4-C5-C6-C7 -141°, 0.15
- 4: C4-C5-C6-C7 -147°, 0.54
- 5: C4-C5-C6-C7 -30°, 0.56

### Cc1ccc([C@@H](CC2CC2)N=O)cc1

- 1: C4-C5-C6-C7 120°; C5-C6-C7-C8 -63°; C6-C7-C8-C9 -152°; C5-C6-N11-O12 125°, 0.00
- 2: C4-C5-C6-C7 114°; C5-C6-C7-C8 -66°; C6-C7-C8-C9 86°; C5-C6-N11-O12 127°, 0.27
- 3: C4-C5-C6-C7 124°; C5-C6-C7-C8 -177°; C6-C7-C8-C9 82°; C5-C6-N11-O12 118°, 0.30
- 4: C4-C5-C6-C7 122°; C5-C6-C7-C8 -175°; C6-C7-C8-C9 -157°; C5-C6-N11-O12 117°, 0.31
- 5: C4-C5-C6-C7 119°; C5-C6-C7-C8 -172°; C6-C7-C8-C9 149°; C5-C6-N11-O12 -108°, 1.04

### NN[C@@H]1CCCO[C@@H]1S(N)(=O)=O

- 1: H13-N1-N2-C3 138°; N1-N2-C3-C4 -155°; O7-C8-S9-N10 -170°; C8-S9-N10-H24 85°; N2 on C3 axial; S9 on C8 equatorial; hydrogen bond N1-H···O12 2.16 Å, 0.00
- 2: H13-N1-N2-C3 149°; N1-N2-C3-C4 -144°; O7-C8-S9-N10 61°; C8-S9-N10-H24 127°; N2 on C3 axial; S9 on C8 equatorial; hydrogen bond N1-H···O11 2.24 Å, 1.20
- 3: H13-N1-N2-C3 -167°; N1-N2-C3-C4 -162°; O7-C8-S9-N10 166°; C8-S9-N10-H24 -70°; N2 on C3 equatorial; S9 on C8 axial, 1.35
- 4: H13-N1-N2-C3 171°; N1-N2-C3-C4 -69°; O7-C8-S9-N10 -49°; C8-S9-N10-H24 -52°; N2 on C3 axial; S9 on C8 equatorial, 1.75
- 5: H13-N1-N2-C3 -50°; N1-N2-C3-C4 -177°; O7-C8-S9-N10 48°; C8-S9-N10-H24 -102°; N2 on C3 equatorial; S9 on C8 axial, 2.45

### NN[C@@H]1CCCO[C@H]1S(N)(=O)=O

- 1: H13-N1-N2-C3 -147°; N1-N2-C3-C4 73°; O7-C8-S9-N10 -42°; C8-S9-N10-H24 -68°; N2 on C3 equatorial; S9 on C8 equatorial; hydrogen bond N1-H···O11 2.29 Å, 0.00
- 2: H13-N1-N2-C3 152°; N1-N2-C3-C4 -71°; O7-C8-S9-N10 -57°; C8-S9-N10-H24 -134°; N2 on C3 equatorial; S9 on C8 equatorial; hydrogen bond N2-H···O12 2.16 Å, 3.18
- 3: H13-N1-N2-C3 150°; N1-N2-C3-C4 -69°; O7-C8-S9-N10 56°; C8-S9-N10-H24 -92°; N2 on C3 equatorial; S9 on C8 equatorial; hydrogen bond N2-H···O11 2.06 Å, 3.66
- 4: H13-N1-N2-C3 138°; N1-N2-C3-C4 57°; O7-C8-S9-N10 -39°; C8-S9-N10-H24 56°; N2 on C3 equatorial; S9 on C8 equatorial, 4.67
- 5: H13-N1-N2-C3 -73°; N1-N2-C3-C4 73°; O7-C8-S9-N10 -50°; C8-S9-N10-H24 96°; N2 on C3 equatorial; S9 on C8 equatorial, 5.16

### COc1ccc(CC(=O)O/N=C/CCO)cc1

- 1: C1-O2-C3-C4 -2°; C5-C6-C7-C8 133°; C6-C7-C8-O9 103°; C7-C8-O10-N11 -1°; C8-O10-N11-C12 -178°, 0.00
- 2: C1-O2-C3-C4 -2°; C5-C6-C7-C8 99°; C6-C7-C8-O9 91°; C7-C8-O10-N11 170°; C8-O10-N11-C12 165°; hydrogen bond O15-H···N11 2.20 Å, 0.22
- 3: C1-O2-C3-C4 -1°; C5-C6-C7-C8 113°; C6-C7-C8-O9 89°; C7-C8-O10-N11 177°; C8-O10-N11-C12 -170°; hydrogen bond O15-H···N11 2.20 Å, 0.23
- 4: C1-O2-C3-C4 1°; C5-C6-C7-C8 119°; C6-C7-C8-O9 96°; C7-C8-O10-N11 -179°; C8-O10-N11-C12 -155°; hydrogen bond O15-H···N11 2.18 Å, 0.26
- 5: C1-O2-C3-C4 0°; C5-C6-C7-C8 110°; C6-C7-C8-O9 46°; C7-C8-O10-N11 178°; C8-O10-N11-C12 159°; hydrogen bond O15-H···N11 2.19 Å, 0.78